Computed tautomers (isolated molecules, 298.15 K, ±2 kJ/mol):

| tautomer A | tautomer B | ΔH (A to B) (kJ/mol) | ΔG (A to B) (kJ/mol) |
| --- | --- | --- | --- |
| CC(=O)Oc1cncc([N+](=O)[O-])c1 | C=C(O)Oc1cncc([N+](=O)[O-])c1 | 105 | 107 |
| CC(=O)c1cncc(Br)c1 | C=C(O)c1cncc(Br)c1 | 50 | 51 |